Distorted molecules: computed positions (Å) and forces (eV/Å, ±0.009); atoms in the order of the SMILES, hydrogens last

## CC(=O)O/C=C\C=N\c1ccc(Cl)cc1

Energy above the relaxed shape: 1.747 eV

Positions:
C1 -4.492 -0.547 1.032
C2 -4.190 -0.121 -0.369
O3 -4.983 0.079 -1.242
O4 -2.836 0.012 -0.535
C5 -2.397 0.396 -1.779
C6 -1.091 0.548 -2.016
C7 -0.057 0.330 -1.024
N8 1.175 0.504 -1.328
C9 2.140 0.231 -0.341
C10 2.078 -0.892 0.487
C11 3.071 -1.129 1.429
C12 4.337 -0.056 1.567
Cl13 5.367 -0.528 2.716
C14 4.213 0.879 0.718
C15 3.228 1.099 -0.232
H16 -4.037 -1.518 1.221
H17 -5.566 -0.604 1.166
H18 -4.059 0.163 1.732
H19 -3.174 0.553 -2.511
H20 -0.780 0.850 -3.005
H21 -0.367 0.028 -0.022
H22 1.268 -1.599 0.373
H23 3.033 -2.002 2.063
H24 5.049 1.557 0.816
H25 3.283 1.949 -0.896

Forces:
C1 0.005 -0.008 0.000
C2 0.010 -0.018 0.009
O3 -0.009 0.009 -0.010
O4 0.002 0.003 0.005
C5 -0.024 0.000 -0.030
C6 -0.004 0.009 0.027
C7 0.034 -0.039 0.000
N8 -0.042 0.007 0.020
C9 0.799 1.330 -0.508
C10 1.061 -0.731 1.400
C11 1.978 2.655 -0.491
C12 -7.436 -8.270 0.859
Cl13 2.482 0.001 1.889
C14 2.419 4.966 -2.100
C15 -1.517 -0.647 -0.662
H16 -0.008 0.010 -0.006
H17 -0.001 -0.006 -0.001
H18 0.005 0.010 0.009
H19 0.012 -0.002 0.015
H20 0.006 0.004 0.001
H21 -0.018 -0.012 -0.013
H22 -0.023 -0.049 0.033
H23 0.195 0.026 0.114
H24 0.032 0.794 -0.625
H25 0.044 -0.042 0.067

Bond to hydrogen, length, relaxed length, force on H away from its neighbour:
C1–H16 1.089 1.089 -0.013
C1–H17 1.084 1.084 0.001
C1–H18 1.087 1.087 0.014
C5–H19 1.079 1.079 -0.019
C6–H20 1.080 1.080 0.002
C7–H21 1.091 1.091 -0.004
C10–H22 1.081 1.081 0.046
C11–H23 1.080 1.080 0.039
C14–H24 1.081 1.081 0.466
C15–H25 1.080 1.080 -0.072

## C=CCc1ccnc(CCl)n1

Energy above the relaxed shape: 7.010 eV

Positions:
C1 -3.363 -0.428 1.178
C2 -2.044 -0.465 1.393
C3 -0.948 -1.404 0.687
C4 0.084 -0.489 -0.084
C5 -0.167 -0.708 -1.492
C6 0.869 0.061 -2.438
N7 1.710 0.839 -1.686
C8 1.626 0.742 -0.411
C9 2.733 1.753 0.280
Cl10 4.274 0.840 0.536
N11 0.778 0.311 0.288
H12 -3.915 0.314 1.671
H13 -3.711 -1.299 0.681
H14 -1.626 0.480 1.856
H15 -0.221 -1.753 1.558
H16 -1.450 -2.067 0.105
H17 -0.911 -1.642 -2.019
H18 0.842 -0.231 -3.363
H19 2.378 1.988 1.127
H20 3.060 2.649 -0.463

Forces:
C1 2.183 -1.608 0.102
C2 2.164 1.581 -0.833
C3 2.336 4.700 5.685
C4 -16.150 -14.632 -8.734
C5 2.307 -0.716 -4.565
C6 -3.506 -1.174 11.020
N7 0.177 -1.777 -5.293
C8 9.944 9.571 -3.364
C9 2.336 -1.880 -8.654
Cl10 -0.450 0.120 0.078
N11 4.459 6.554 13.364
H12 -1.098 0.666 0.193
H13 -1.261 -0.242 -0.428
H14 -0.109 -1.418 -0.169
H15 -1.926 -0.287 -1.611
H16 -0.726 -2.259 -1.548
H17 2.307 3.157 1.910
H18 0.528 -0.352 -5.430
H19 -2.278 2.166 6.325
H20 -1.238 -2.168 1.953

Bond to hydrogen, length, relaxed length, force on H away from its neighbour:
C1–H12 1.048 1.080 1.141
C1–H13 1.061 1.082 0.812
C2–H14 1.132 1.082 -1.293
C3–H15 1.187 1.091 -2.277
C3–H16 1.015 1.090 2.722
C5–H17 1.305 1.080 -4.345
C6–H18 0.970 1.083 5.267
C9–H19 0.948 1.083 7.041
C9–H20 1.209 1.083 -3.142

## NC(=O)[C@@H](Cl)CF

Energy above the relaxed shape: 0.975 eV

Positions:
N1 0.769 -1.314 1.354
C2 0.548 -0.128 0.797
O3 0.720 0.982 1.555
C4 0.258 0.109 -0.617
Cl5 0.153 -1.422 -1.517
C6 -1.040 0.944 -0.775
F7 -1.282 1.319 -2.121
H8 0.915 -1.414 2.302
H9 0.599 -2.106 0.727
H10 1.047 0.714 -1.079
H11 -1.946 0.328 -0.372
H12 -0.907 1.841 -0.057

Forces:
N1 -1.029 -0.834 -3.888
C2 1.888 5.778 5.666
O3 -1.078 -4.609 -3.449
C4 -0.898 0.557 -1.782
Cl5 -0.085 -0.121 -0.333
C6 -1.252 -0.082 1.535
F7 0.566 -0.475 1.835
H8 0.313 0.019 1.908
H9 0.252 0.224 0.869
H10 0.049 -0.377 0.280
H11 1.513 1.062 -1.022
H12 -0.241 -1.141 -1.618

Bond to hydrogen, length, relaxed length, force on H away from its neighbour:
N1–H8 0.964 1.003 1.921
N1–H9 1.024 1.002 -0.747
C4–H10 1.096 1.087 -0.291
C6–H11 1.167 1.090 -2.087
C6–H12 1.157 1.088 -1.917

## C=C/C=C(\CC(C)=O)C(=O)C(C)=O

Energy above the relaxed shape: 9.950 eV

Positions:
C1 -2.411 -0.159 -3.554
C2 -1.475 -0.111 -2.579
C3 -1.527 0.039 -1.084
C4 -0.695 0.281 -0.314
C5 0.817 0.026 -0.637
C6 1.618 -0.576 0.302
C7 2.953 -1.042 -0.100
O8 0.967 -1.340 1.126
C9 -0.963 0.459 1.207
O10 -2.267 0.112 1.577
C11 -0.164 1.133 2.152
C12 -0.286 0.676 3.558
O13 0.689 1.811 1.746
H14 -3.165 -0.205 -3.229
H15 -2.272 -0.436 -4.757
H16 -0.461 -0.049 -3.026
H17 -2.518 0.352 -0.827
H18 1.460 0.959 -0.328
H19 1.063 0.082 -1.693
H20 3.612 -1.788 0.798
H21 3.471 -0.189 -0.282
H22 2.788 -1.667 -1.044
H23 0.406 1.148 4.041
H24 -0.134 -0.236 3.681
H25 -1.389 0.822 3.852

Forces:
C1 17.786 -0.401 -8.149
C2 3.160 0.123 -1.671
C3 -13.352 -1.120 -12.637
C4 14.788 1.386 12.092
C5 -1.179 6.297 -1.246
C6 -2.611 -9.738 2.648
C7 1.378 -3.981 2.075
O8 1.904 2.815 -0.005
C9 -10.173 -3.014 -2.548
O10 6.844 1.813 -1.429
C11 -0.801 -3.545 2.693
C12 -6.767 5.619 -2.878
O13 3.710 3.948 -1.418
H14 -19.293 -0.988 6.836
H15 0.066 1.204 3.684
H16 -0.319 -0.342 0.673
H17 -0.875 -0.641 0.660
H18 -1.485 0.736 -0.821
H19 0.180 -0.834 0.075
H20 -2.409 2.512 -2.791
H21 2.458 2.093 -1.013
H22 0.468 0.891 1.376
H23 3.469 3.255 3.432
H24 1.263 -8.275 0.321
H25 1.791 0.187 0.041

Bond to hydrogen, length, relaxed length, force on H away from its neighbour:
C1–H14 0.822 1.082 20.446
C1–H15 1.242 1.080 -3.829
C2–H16 1.110 1.082 -0.582
C3–H17 1.071 1.086 0.781
C5–H18 1.174 1.094 -0.444
C5–H19 1.086 1.090 -0.075
C7–H20 1.341 1.085 -4.452
C7–H21 1.014 1.090 3.197
C7–H22 1.144 1.090 -1.690
C12–H23 0.967 1.085 5.786
C12–H24 0.933 1.089 8.339
C12–H25 1.151 1.088 -1.682